Proton affinities (calculated, isolated molecules, 298.15 K, from a machine-learned potential, ±0.6 kcal/mol)

C=Cc1cccc(NC(C)=O)c1

ion formed	atom	proton affinity (kcal/mol)
C=Cc1cccc(NC(C)=[OH+])c1	O	215.2

C=Cc1cccc(Oc2ccccc2)c1

ion formed	atom	proton affinity (kcal/mol)
C=Cc1cccc([OH+]c2ccccc2)c1	O	188.1

CC#CC=Cc1cccc(C(C)=O)c1

ion formed	atom	proton affinity (kcal/mol)
CC#CC=Cc1cccc(C(C)=[OH+])c1	O	207.9

CC#CC=Cc1cccc(CC(C)=O)c1

ion formed	atom	proton affinity (kcal/mol)
CC#CC=Cc1cccc(CC(C)=[OH+])c1	O	206.9

CC#Cc1cccc(C=CCN)c1

ion formed	atom	proton affinity (kcal/mol)
CC#Cc1cccc(C=CC[NH3+])c1	N	223.7

CC#Cc1cccc(C=CSC)c1

ion formed	atom	proton affinity (kcal/mol)
CC#Cc1cccc(C=C[SH+]C)c1	S	203.9

CC(=O)C=Cc1cccc(CO)c1

ion formed	atom	proton affinity (kcal/mol)
CC(=[OH+])C=Cc1cccc(CO)c1	O	215.3
CC(=O)C=Cc1cccc(C[OH2+])c1	O	189.4

CC(=O)C=Cc1ccccc1

ion formed	atom	proton affinity (kcal/mol)
CC(=[OH+])C=Cc1ccccc1	O	212.5

CC(=O)CC=Cc1cccc(C#N)c1

ion formed	atom	proton affinity (kcal/mol)
CC(=[OH+])CC=Cc1cccc(C#N)c1	O	199.4
CC(=O)CC=Cc1cccc(C#[NH+])c1	N	197.8

CC(=O)CC=Cc1cccc(C(N)=O)c1

ion formed	atom	proton affinity (kcal/mol)
CC(=O)CC=Cc1cccc(C(N)=[OH+])c1	O	223.9